# Bonds broken and formed, calculated (gas phase, 298.15 K, bond dissociation enthalpies in kJ/mol, from a machine-learned potential, ±1.9 kJ/mol)

CCC(=O)CCO + ammonia, N -> NCO + 2-butanone, CCC(C)=O
Broken: C-C in CCC(=O)CCO 349, N-H in ammonia, N 449
Formed: C-N in NCO 369, C-H in 2-butanone, CCC(C)=O 403
ΔH = 798 - 772 = 26 kJ/mol